Heats of reaction (computed, gas phase, 298.15 K, from a machine-learned potential, ±3 kJ/mol):

| reaction | type | reaction enthalpy (kJ/mol) |
| --- | --- | --- |
| O=[N+]([O-])C1(Cl)CC(F)CO1 + hydrogen chloride (Cl) → O=[N+]([O-])C1CC(F)CO1 + chlorine (ClCl) | reverse of the chlorination of a saturated carbon | 104 |
| O=[N+]([O-])C1COC(O)(Cl)C1 + hydrogen chloride (Cl) → O=[N+]([O-])C1COC(O)C1 + chlorine (ClCl) | reverse of the chlorination of a saturated carbon | 134 |
| O=[N+]([O-])NC1OCCC1Cl + hydrogen chloride (Cl) → O=[N+]([O-])NC1CCCO1 + chlorine (ClCl) | reverse of the chlorination of a saturated carbon | 121 |
| OC1CCCO1 + nitric acid (O[N+](=O)[O-]) → O=[N+]([O-])OC1CCCO1 + water (O) | reverse of the hydrolysis of the nitrate | -15 |
| OC1CC(Cl)CO1 + hydrogen bromide (Br) → OC1CC(Br)CO1 + hydrogen chloride (Cl) | reverse of the exchange of bromine for chlorine | -7 |
| OC1CC=CO1 + hydrogen chloride (Cl) → OC1CC(Cl)CO1 | reverse of the loss of hydrogen chloride | -49 |